# Torsional energies (computed, gas phase, the rest relaxed at each angle, atoms numbered as in the SMILES, hydrogens last, ±0.4 kJ/mol)

## CC(=S)C(F)(F)F

C1-C2-C4-F5 angle (degrees): torsional energy (kJ/mol)
0: 4.7
30: 2.2
60: 0.0
90: 2.5
120: 4.7
150: 2.4
180: 0.0
210: 2.4
240: 4.7
270: 2.5
300: 0.0
330: 2.2

## N#Cc1ccc(C=O)cc1

C5-C6-C7-O8 angle (degrees): torsional energy (kJ/mol)
0: 0.0
30: 6.1
60: 21.1
90: 30.7
120: 20.6
150: 5.7
180: 0.0
210: 5.7
240: 20.6
270: 30.7
300: 21.1
330: 6.1

## O=[N+]([O-])c1ccncn1

O1-N2-C4-C5 angle (degrees): torsional energy (kJ/mol)
0: 0.0
30: 1.4
60: 6.6
90: 10.1
120: 6.4
150: 1.3
180: 0.0
210: 1.3
240: 6.4
270: 10.1
300: 6.6
330: 1.4

## O=CCc1cccs1

C2-C3-C4-C5 angle (degrees): torsional energy (kJ/mol)
0: 6.6
30: 2.3
60: 0.7
90: 0.3
120: 0.5
150: 4.8
180: 10.0
210: 4.8
240: 0.5
270: 0.3
300: 0.7
330: 2.3